Acidities of CS(=O)(=O)C=CF (calculated, gas phase, 298.15 K, from a machine-learned potential, ±0.4 kcal/mol):

{"ion_formed": "[CH2-]S(=O)(=O)C=CF", "atom": "C", "deprotonation_enthalpy_kcal_per_mol": 360.1}